Acidities, calculated (isolated molecules, 298.15 K, ±0.5 kcal/mol):

**N#CCC=CB(O)O**

ion formed: atom, deprotonation enthalpy (kcal/mol)
- N#C[CH-]C=CB(O)O: C, 342.5
- N#CCC=CB([O-])O: O, 345.2

**C#CCCOS(C)(=O)=O**

- C#CCCOS([CH2-])(=O)=O: C, 359.1
- [C-]#CCCOS(C)(=O)=O: C, 372.1